# Electron affinities of radicals, computed (isolated molecules, 298.15 K, ±2 kJ/mol)

| radical | anion | electron affinity (kJ/mol) |
| --- | --- | --- |
| [O]C(=O)c1cccc(C(=O)CC(F)(F)F)c1 | O=C([O-])c1cccc(C(=O)CC(F)(F)F)c1 | 396 |
| O=C(O)c1cccc(C(=O)[CH]C(F)(F)F)c1 | O=C(O)c1cccc(C(=O)[CH-]C(F)(F)F)c1 | 303 |
| [O]C(=O)c1cccc(C(=O)CCl)c1 | O=C([O-])c1cccc(C(=O)CCl)c1 | 389 |
| O=C(O)c1cccc(C(=O)[CH]Cl)c1 | O=C(O)c1cccc(C(=O)[CH-]Cl)c1 | 241 |
| [O]C(=O)c1cccc(C(=O)CS)c1 | O=C([O-])c1cccc(C(=O)CS)c1 | 389 |
| O=C(O)c1cccc(C(=O)[CH]S)c1 | O=C(O)c1cccc(C(=O)[CH-]S)c1 | 211 |
| O=C(O)c1cccc(C(=O)C[S])c1 | O=C(O)c1cccc(C(=O)C[S-])c1 | 267 |